# Enthalpies of isomers, calculated (gas phase, 298.15 K)

## C5H8F2O2 (±0.19 kcal/mol)

isomer,enthalpy above the lowest of these (kcal/mol)
O[C@@H](C[C@H]1CO1)C(F)F,0.3
O[C@@H](C[C@@H]1CO1)C(F)F,0.0

## C9H5N3 (±0.5 kcal/mol)

isomer,enthalpy above the lowest of these (kcal/mol)
C#Cc1cccc2nnncc12,69.8
N#Cc1cnnc2ccccc12,19.8
N#Cc1ccnc2cnccc12,0.0

## C9H11NO (±0.2 kcal/mol)

isomer,enthalpy above the lowest of these (kcal/mol)
C=CCC(=C)CO/C=C\C#N,0.1
C=CCC(=C)CO/C=C/C#N,0.0

## C11H13FO3S (±0.7 kcal/mol)

isomer,enthalpy above the lowest of these (kcal/mol)
C[S@@](=O)CC(=O)C[C@H](O)c1ccc(F)cc1,9.3
CC(=O)O[C@@H](C[S@@](C)=O)c1ccc(F)cc1,0.0

## C7H15F3OSi (±0.5 kcal/mol)

isomer,enthalpy above the lowest of these (kcal/mol)
C[Si](C)(C)C[C@@H](CO)C(F)(F)F,0.1
C[Si](C)(C)CCCOC(F)(F)F,0.0

## C7H9NO2 (±0.2 kcal/mol)

isomer,enthalpy above the lowest of these (kcal/mol)
CCCC(=O)/C=C(/O)C#N,10.0
CCCC(=O)/C=C(\O)C#N,0.0

## C6H8F2S (±0.19 kcal/mol)

isomer,enthalpy above the lowest of these (kcal/mol)
FC(F)[C@@]12CC[C@H]1SC2,42.7
FC(F)[C@@]12CC[C@@H]1SC2,0.0

## C12H14OS (±0.2 kcal/mol)

isomer,enthalpy above the lowest of these (kcal/mol)
C=C(CO/C=C/S)Cc1ccccc1,3.2
C=C(CO/C=C\S)Cc1ccccc1,0.0